## Computed geometry and vibrations (gas phase, Å, at the energy minimum)

### CC(C)c1cnco1, C6H9NO

Frequencies (harmonic, cm-1): 58, 134, 192, 223, 264, 322, 398, 480, 648, 658, 710, 841, 851, 897, 933, 936, 971, 976, 1066, 1115, 1140, 1141, 1188, 1248, 1269, 1340, 1342, 1372, 1403, 1424, 1495, 1499, 1510, 1518, 1556, 1650, 3040, 3042, 3053, 3118, 3123, 3124, 3126, 3273, 3282
Zero-point energy: 3.902 eV
Entropy at 298.15 K (vibrations below 60 cm^-1 counted as 60): 362.4 J/(mol K)
Rotational constants (GHz): 4.478, 1.414, 1.395

17
CC(C)c1cnco1
H 2.1263 -0.4430 0.0691
C -0.8475 0.1897 -2.5254
H -0.5591 0.5617 -3.4919
H 1.9613 -0.9026 1.7647
O 0.0323 0.3747 -1.5143
C 1.4623 -0.9085 0.7965
C 0.1432 -0.1407 0.8761
H 1.0235 1.8166 0.6156
H -0.5092 -0.6347 1.5993
C -1.7749 -0.6661 -0.8352
H 1.2994 -1.9424 0.4969
H -0.5581 1.8504 1.3983
N -1.9339 -0.4170 -2.1971
C 0.3788 1.3005 1.3263
H 0.8660 1.3169 2.3005
C -0.5817 -0.1853 -0.4209
H -2.5289 -1.1703 -0.2585

### C[Si](C)(C)c1cnco1, C6H11NOSi

Frequencies (harmonic, cm-1): 38, 89, 99, 145, 160, 168, 192, 193, 199, 283, 300, 418, 642, 648, 657, 681, 708, 710, 773, 777, 860, 867, 868, 871, 874, 931, 956, 1113, 1138, 1150, 1241, 1290, 1291, 1298, 1322, 1456, 1460, 1462, 1469, 1470, 1479, 1511, 1588, 3030, 3031, 3032, 3112, 3114, 3115, 3118, 3120, 3121, 3264, 3279
Zero-point energy: 4.350 eV
Entropy at 298.15 K (vibrations below 60 cm^-1 counted as 60): 435.2 J/(mol K)
Rotational constants (GHz): 2.402, 0.918, 0.838

20
C[Si](C)(C)c1cnco1
H -0.5518 2.4412 -1.6433
H 0.0234 -2.9434 2.9746
H 0.3315 -1.7589 -1.9250
C -0.3172 -0.4926 0.9848
H -1.8308 0.6651 2.0692
N -1.1669 -1.1817 2.9613
Si 0.1843 0.3286 -0.6132
H 2.3451 1.1475 -1.4886
C -1.1880 -0.1933 1.9836
O 0.2682 -1.6989 1.3400
H 0.0778 -0.3687 -2.9807
C -0.2974 -2.0239 2.5183
H -1.8718 1.7077 -0.7353
H -1.2745 -1.0446 -2.0681
H 2.5772 -0.2513 -0.4401
C -0.7997 1.9062 -0.7257
H 2.2697 1.3353 0.2658
H -0.5842 2.5685 0.1133
C 2.0143 0.6746 -0.5626
C -0.2090 -0.8175 -2.0283

### Clc1ccc(-c2cnco2)cc1, C9H6ClNO

Frequencies (harmonic, cm-1): 31, 67, 122, 187, 280, 291, 345, 410, 453, 507, 522, 640, 651, 673, 725, 750, 835, 842, 843, 856, 929, 958, 966, 983, 1033, 1065, 1119, 1122, 1132, 1150, 1200, 1251, 1299, 1314, 1327, 1358, 1436, 1520, 1547, 1610, 1630, 1660, 3192, 3205, 3215, 3219, 3274, 3286
Zero-point energy: 3.535 eV
Entropy at 298.15 K (vibrations below 60 cm^-1 counted as 60): 406.1 J/(mol K)
Rotational constants (GHz): 3.629, 0.358, 0.326

18
Clc1ccc(-c2cnco2)cc1
H 1.4773 -2.6740 -3.1611
C 0.8624 -0.9295 -0.6015
C 1.5321 -2.2191 -2.1887
H -1.3810 0.1614 -1.6193
H -2.8730 1.8009 -0.5154
C -1.6970 1.8743 1.2720
N 2.4211 -2.3963 -1.2733
C -1.1551 0.5106 -0.6227
H 2.5536 -1.4990 0.6819
C 0.2591 0.4931 1.3259
C -0.0209 0.0327 0.0361
C -1.9947 1.4303 -0.0083
C 2.0037 -1.5694 -0.2386
H -0.3582 1.7683 2.9424
Cl -2.7388 3.0197 2.0421
O 0.5499 -1.3481 -1.8688
H 1.1327 0.1328 1.8509
C -0.5731 1.4112 1.9464

### N#Cc1ccc(-c2cnco2)cc1, C10H6N2O

Frequencies (harmonic, cm-1): 36, 61, 106, 159, 184, 289, 296, 403, 435, 460, 552, 553, 563, 650, 653, 671, 739, 788, 844, 850, 852, 865, 929, 958, 978, 991, 1037, 1066, 1123, 1136, 1152, 1201, 1226, 1253, 1305, 1318, 1334, 1362, 1443, 1528, 1551, 1605, 1635, 1665, 2280, 3197, 3207, 3214, 3221, 3275, 3287
Zero-point energy: 3.750 eV
Entropy at 298.15 K (vibrations below 60 cm^-1 counted as 60): 416.8 J/(mol K)
Rotational constants (GHz): 3.621, 0.376, 0.341

19
N#Cc1ccc(-c2cnco2)cc1
C 0.2290 1.6636 -1.4515
H 2.5373 -0.7930 -1.8514
C -0.1024 -0.0951 0.1694
H 1.2864 -1.7357 0.0505
C 0.9894 -0.7849 -0.3684
H -0.0585 2.6130 -1.8783
C -0.4749 1.1333 -0.3818
O -1.8882 0.0561 1.7959
N 2.6310 1.9589 -3.9838
C 1.6951 -0.2601 -1.4358
C -0.7358 -1.7999 2.0191
H -1.3161 1.6700 0.0300
C 2.0440 1.5158 -3.0890
N -1.7245 -1.8141 2.9922
C -2.3577 -0.7071 2.8064
H -0.0332 -2.6068 1.9191
C -0.8348 -0.6589 1.2892
H -3.2020 -0.3242 3.3505
C 1.3158 0.9689 -1.9823

### NC(=O)c1cnco1, C4H4N2O2

Frequencies (harmonic, cm-1): 80, 170, 189, 190, 403, 497, 546, 633, 655, 670, 768, 857, 894, 931, 970, 1094, 1111, 1145, 1181, 1255, 1345, 1394, 1535, 1615, 1650, 1766, 3286, 3293, 3613, 3754
Zero-point energy: 2.324 eV
Entropy at 298.15 K (vibrations below 60 cm^-1 counted as 60): 347.2 J/(mol K)
Rotational constants (GHz): 5.311, 1.652, 1.260

12
NC(=O)c1cnco1
H 0.7119 -1.4949 1.5387
H -0.9496 0.9177 -2.1199
C -0.1192 0.0937 -0.2746
H 0.4243 -3.0080 0.7332
C -0.5330 1.0482 -1.1389
N 0.4130 -2.0055 0.7303
N -0.3376 2.2960 -0.5652
O 0.3420 0.7208 0.8558
H 0.4730 2.7261 1.3560
C -0.0938 -1.3772 -0.3579
C 0.1719 2.0343 0.5902
O -0.5029 -1.9512 -1.3478